Calculated bond dissociation enthalpies of C#CC1CC(C(C)C)CCCC1COc1ccc2c(c1)CNCN2 (gas phase, 298.15 K, from a machine-learned potential, ±0.8 kcal/mol)

bond: radicals formed, bond dissociation enthalpy (kcal/mol)
C-O: C#CC1CC(C(C)C)CCCC1[CH2] + [O]c1ccc2c(c1)CNCN2, 60.3
C-C: C#CC1C[CH]CCCC1COc1ccc2c(c1)CNCN2 + C[CH]C, 82.3
C-H: C#CC1CC(C(C)C)CCCC1COc1ccc2c(c1)[CH]NCN2 + [H], 82.9
N-H: C#CC1CC(C(C)C)CCCC1COc1ccc2c(c1)CNC[N]2 + [H], 83.2
C-H: C#C[C]1CC(C(C)C)CCCC1COc1ccc2c(c1)CNCN2 + [H], 85.2
C-C: C#CC1[CH]CCCC(C(C)C)C1 + [CH2]Oc1ccc2c(c1)CNCN2, 86.1
C-C: C#CC1CC([CH]C)CCCC1COc1ccc2c(c1)CNCN2 + [CH3], 88.0
C-H: C#CC1CC(C(C)C)CCCC1COc1ccc2c(c1)CN[CH]N2 + [H], 89.8
C-H: C#CC1CC(C(C)C)CCC[C]1COc1ccc2c(c1)CNCN2 + [H], 92.1
C-H: C#CC1C[C](C(C)C)CCCC1COc1ccc2c(c1)CNCN2 + [H], 93.2
C-H: C#CC1CC(C(C)C)[CH]CCC1COc1ccc2c(c1)CNCN2 + [H], 95.5
N-H: C#CC1CC(C(C)C)CCCC1COc1ccc2c(c1)C[N]CN2 + [H], 95.7
C-H: C#CC1CC(C(C)C)C[CH]CC1COc1ccc2c(c1)CNCN2 + [H], 95.7
C-H: C#CC1CC([C](C)C)CCCC1COc1ccc2c(c1)CNCN2 + [H], 96.0
C-H: C#CC1CC(C(C)C)CC[CH]C1COc1ccc2c(c1)CNCN2 + [H], 96.1
C-H: C#CC1CC(C(C)C)CCCC1[CH]Oc1ccc2c(c1)CNCN2 + [H], 96.3
C-H: C#CC1[CH]C(C(C)C)CCCC1COc1ccc2c(c1)CNCN2 + [H], 97.1
C-O: C#CC1CC(C(C)C)CCCC1C[O] + [c]1ccc2c(c1)CNCN2, 100.5
C-H: C#CC1CC(C([CH2])C)CCCC1COc1ccc2c(c1)CNCN2 + [H], 101.1
C-H: C#CC1CC(C(C)C)CCCC1COc1[c]cc2c(c1)CNCN2 + [H], 112.1
C-H: C#CC1CC(C(C)C)CCCC1COc1[c]c2c(cc1)NCNC2 + [H], 112.5
C-H: C#CC1CC(C(C)C)CCCC1COc1c[c]c2c(c1)CNCN2 + [H], 112.9
C-C: [C]#C + CC(C)C1C[CH]C(COc2ccc3c(c2)CNCN3)CCC1, 121.9
C-H: [C]#CC1CC(C(C)C)CCCC1COc1ccc2c(c1)CNCN2 + [H], 132.4